# Bond dissociation enthalpies (calculated, gas phase, 298.15 K, some bonds left out, ±0.02 eV)

## CC(C)CC(CC=O)c1ccc(F)cc1

{"bond": "C-C", "radicals_formed": "[CH3] + C[CH]CC(CC=O)c1ccc(F)cc1", "bond_dissociation_enthalpy_ev": 3.806}
{"bond": "C-C", "radicals_formed": "C[CH]C + [CH2]C(CC=O)c1ccc(F)cc1", "bond_dissociation_enthalpy_ev": 3.786}
{"bond": "C-C", "radicals_formed": "[CH2]C(C)C + O=CC[CH]c1ccc(F)cc1", "bond_dissociation_enthalpy_ev": 3.343}
{"bond": "C-C", "radicals_formed": "CC(C)C[CH]c1ccc(F)cc1 + [CH2]C=O", "bond_dissociation_enthalpy_ev": 3.007}
{"bond": "C-C", "radicals_formed": "[CH2]C(CC(C)C)c1ccc(F)cc1 + [CH]=O", "bond_dissociation_enthalpy_ev": 3.600}
{"bond": "C-C", "radicals_formed": "CC(C)C[CH]CC=O + Fc1cc[c]cc1", "bond_dissociation_enthalpy_ev": 4.405}
{"bond": "C-F", "radicals_formed": "CC(C)CC(CC=O)c1cc[c]cc1 + [F]", "bond_dissociation_enthalpy_ev": 5.455}
{"bond": "C-H", "radicals_formed": "[CH2]C(C)CC(CC=O)c1ccc(F)cc1 + [H]", "bond_dissociation_enthalpy_ev": 4.383}
{"bond": "C-H", "radicals_formed": "C[C](C)CC(CC=O)c1ccc(F)cc1 + [H]", "bond_dissociation_enthalpy_ev": 4.176}
{"bond": "C-H", "radicals_formed": "CC(C)[CH]C(CC=O)c1ccc(F)cc1 + [H]", "bond_dissociation_enthalpy_ev": 4.263}
{"bond": "C-H", "radicals_formed": "CC(C)C[C](CC=O)c1ccc(F)cc1 + [H]", "bond_dissociation_enthalpy_ev": 3.841}
{"bond": "C-H", "radicals_formed": "CC(C)CC([CH]C=O)c1ccc(F)cc1 + [H]", "bond_dissociation_enthalpy_ev": 3.903}
{"bond": "C-H", "radicals_formed": "CC(C)CC(C[C]=O)c1ccc(F)cc1 + [H]", "bond_dissociation_enthalpy_ev": 3.832}
{"bond": "C-H", "radicals_formed": "CC(C)CC(CC=O)c1[c]cc(F)cc1 + [H]", "bond_dissociation_enthalpy_ev": 4.833}
{"bond": "C-H", "radicals_formed": "CC(C)CC(CC=O)c1c[c]c(F)cc1 + [H]", "bond_dissociation_enthalpy_ev": 4.946}

## C#CCCOC(=O)Cc1cccs1

{"bond": "C-C", "radicals_formed": "[C]#C + [CH2]COC(=O)Cc1cccs1", "bond_dissociation_enthalpy_ev": 5.461}
{"bond": "C-C", "radicals_formed": "C#C[CH2] + [CH2]OC(=O)Cc1cccs1", "bond_dissociation_enthalpy_ev": 3.428}
{"bond": "C-O", "radicals_formed": "C#CC[CH2] + [O]C(=O)Cc1cccs1", "bond_dissociation_enthalpy_ev": 3.915}
{"bond": "C-O", "radicals_formed": "C#CCC[O] + O=[C]Cc1cccs1", "bond_dissociation_enthalpy_ev": 4.328}
{"bond": "C-C", "radicals_formed": "C#CCCO[C]=O + [CH2]c1cccs1", "bond_dissociation_enthalpy_ev": 3.374}
{"bond": "C-C", "radicals_formed": "C#CCCOC([CH2])=O + [c]1cccs1", "bond_dissociation_enthalpy_ev": 4.469}
{"bond": "C-H", "radicals_formed": "[C]#CCCOC(=O)Cc1cccs1 + [H]", "bond_dissociation_enthalpy_ev": 5.783}
{"bond": "C-H", "radicals_formed": "C#C[CH]COC(=O)Cc1cccs1 + [H]", "bond_dissociation_enthalpy_ev": 3.928}
{"bond": "C-H", "radicals_formed": "C#CC[CH]OC(=O)Cc1cccs1 + [H]", "bond_dissociation_enthalpy_ev": 4.324}
{"bond": "C-H", "radicals_formed": "C#CCCOC(=O)[CH]c1cccs1 + [H]", "bond_dissociation_enthalpy_ev": 3.480}
{"bond": "C-H", "radicals_formed": "C#CCCOC(=O)Cc1[c]ccs1 + [H]", "bond_dissociation_enthalpy_ev": 5.020}
{"bond": "C-H", "radicals_formed": "C#CCCOC(=O)Cc1c[c]cs1 + [H]", "bond_dissociation_enthalpy_ev": 5.012}
{"bond": "C-H", "radicals_formed": "C#CCCOC(=O)Cc1cc[c]s1 + [H]", "bond_dissociation_enthalpy_ev": 5.103}

## CSN1CC(C2CC2)CC1=O

{"bond": "C-S", "radicals_formed": "[CH3] + O=C1CC(C2CC2)CN1[S]", "bond_dissociation_enthalpy_ev": 2.783}
{"bond": "N-S", "radicals_formed": "C[S] + O=C1CC(C2CC2)C[N]1", "bond_dissociation_enthalpy_ev": 3.141}
{"bond": "C-C", "radicals_formed": "CSN1C[CH]CC1=O + [CH]1CC1", "bond_dissociation_enthalpy_ev": 4.225}
{"bond": "C-H", "radicals_formed": "[CH2]SN1CC(C2CC2)CC1=O + [H]", "bond_dissociation_enthalpy_ev": 4.137}
{"bond": "C-H", "radicals_formed": "CSN1[CH]C(C2CC2)CC1=O + [H]", "bond_dissociation_enthalpy_ev": 4.075}
{"bond": "C-H", "radicals_formed": "CSN1C[C](C2CC2)CC1=O + [H]", "bond_dissociation_enthalpy_ev": 4.122}
{"bond": "C-H", "radicals_formed": "CSN1CC([C]2CC2)CC1=O + [H]", "bond_dissociation_enthalpy_ev": 4.631}
{"bond": "C-H", "radicals_formed": "CSN1CC(C2[CH]C2)CC1=O + [H]", "bond_dissociation_enthalpy_ev": 4.727}
{"bond": "C-H", "radicals_formed": "CSN1CC(C2CC2)[CH]C1=O + [H]", "bond_dissociation_enthalpy_ev": 4.144}

## CC(C)C1CCCNC1

{"bond": "C-C", "radicals_formed": "[CH3] + C[CH]C1CCCNC1", "bond_dissociation_enthalpy_ev": 3.772}
{"bond": "C-C", "radicals_formed": "C[CH]C + [CH]1CCCNC1", "bond_dissociation_enthalpy_ev": 3.758}
{"bond": "C-H", "radicals_formed": "[CH2]C(C)C1CCCNC1 + [H]", "bond_dissociation_enthalpy_ev": 4.408}
{"bond": "C-H", "radicals_formed": "C[C](C)C1CCCNC1 + [H]", "bond_dissociation_enthalpy_ev": 4.191}
{"bond": "C-H", "radicals_formed": "CC(C)[C]1CCCNC1 + [H]", "bond_dissociation_enthalpy_ev": 4.254}
{"bond": "C-H", "radicals_formed": "CC(C)C1[CH]CCNC1 + [H]", "bond_dissociation_enthalpy_ev": 4.285}
{"bond": "C-H", "radicals_formed": "CC(C)C1C[CH]CNC1 + [H]", "bond_dissociation_enthalpy_ev": 4.334}
{"bond": "C-H", "radicals_formed": "CC(C)C1CC[CH]NC1 + [H]", "bond_dissociation_enthalpy_ev": 3.987}
{"bond": "N-H", "radicals_formed": "CC(C)C1CCC[N]C1 + [H]", "bond_dissociation_enthalpy_ev": 4.118}

## C=COC(C=CSC)CCl

{"bond": "C-O", "radicals_formed": "[CH]=C + CSC=CC([O])CCl", "bond_dissociation_enthalpy_ev": 4.408}
{"bond": "C-O", "radicals_formed": "C=C[O] + CSC=C[CH]CCl", "bond_dissociation_enthalpy_ev": 2.133}
{"bond": "C-C", "radicals_formed": "C=CO[CH]CCl + [CH]=CSC", "bond_dissociation_enthalpy_ev": 4.246}
{"bond": "C-S", "radicals_formed": "[CH]=CC(CCl)OC=C + C[S]", "bond_dissociation_enthalpy_ev": 3.787}
{"bond": "C-S", "radicals_formed": "C=COC(C=C[S])CCl + [CH3]", "bond_dissociation_enthalpy_ev": 2.956}
{"bond": "C-C", "radicals_formed": "C=CO[CH]C=CSC + [CH2]Cl", "bond_dissociation_enthalpy_ev": 3.052}
{"bond": "C-Cl", "radicals_formed": "[CH2]C(C=CSC)OC=C + [Cl]", "bond_dissociation_enthalpy_ev": 3.674}
{"bond": "C-H", "radicals_formed": "[CH]=COC(C=CSC)CCl + [H]", "bond_dissociation_enthalpy_ev": 4.909}
{"bond": "C-H", "radicals_formed": "C=[C]OC(C=CSC)CCl + [H]", "bond_dissociation_enthalpy_ev": 4.807}
{"bond": "C-H", "radicals_formed": "C=CO[C](C=CSC)CCl + [H]", "bond_dissociation_enthalpy_ev": 3.539}
{"bond": "C-H", "radicals_formed": "C=COC([C]=CSC)CCl + [H]", "bond_dissociation_enthalpy_ev": 4.790}
{"bond": "C-H", "radicals_formed": "C=COC(C=[C]SC)CCl + [H]", "bond_dissociation_enthalpy_ev": 4.514}
{"bond": "C-H", "radicals_formed": "[CH2]SC=CC(CCl)OC=C + [H]", "bond_dissociation_enthalpy_ev": 4.098}
{"bond": "C-H", "radicals_formed": "C=COC([CH]Cl)C=CSC + [H]", "bond_dissociation_enthalpy_ev": 4.290}

## CS(=O)(=O)C1CCCC(C=O)O1

{"bond": "C-S", "radicals_formed": "[CH3] + O=CC1CCCC([S](=O)=O)O1", "bond_dissociation_enthalpy_ev": 3.053}
{"bond": "C-S", "radicals_formed": "C[S](=O)=O + O=CC1CCC[CH]O1", "bond_dissociation_enthalpy_ev": 2.935}
{"bond": "C-C", "radicals_formed": "CS(=O)(=O)C1CCC[CH]O1 + [CH]=O", "bond_dissociation_enthalpy_ev": 3.479}
{"bond": "C-H", "radicals_formed": "[CH2]S(=O)(=O)C1CCCC(C=O)O1 + [H]", "bond_dissociation_enthalpy_ev": 4.540}
{"bond": "C-H", "radicals_formed": "CS(=O)(=O)[C]1CCCC(C=O)O1 + [H]", "bond_dissociation_enthalpy_ev": 4.148}
{"bond": "C-H", "radicals_formed": "CS(=O)(=O)C1[CH]CCC(C=O)O1 + [H]", "bond_dissociation_enthalpy_ev": 4.249}
{"bond": "C-H", "radicals_formed": "CS(=O)(=O)C1C[CH]CC(C=O)O1 + [H]", "bond_dissociation_enthalpy_ev": 4.341}
{"bond": "C-H", "radicals_formed": "CS(=O)(=O)C1CC[CH]C(C=O)O1 + [H]", "bond_dissociation_enthalpy_ev": 4.350}
{"bond": "C-H", "radicals_formed": "CS(=O)(=O)C1CCCC([C]=O)O1 + [H]", "bond_dissociation_enthalpy_ev": 3.905}

## C=C(C)C1C=CC2=CC=CC21

{"bond": "C-C", "radicals_formed": "C=[C]C1C=CC2=CC=CC21 + [CH3]", "bond_dissociation_enthalpy_ev": 4.329}
{"bond": "C-C", "radicals_formed": "C=[C]C + [CH]1C=CC2=CC=CC12", "bond_dissociation_enthalpy_ev": 3.446}
{"bond": "C-H", "radicals_formed": "[CH]=C(C)C1C=CC2=CC=CC21 + [H]", "bond_dissociation_enthalpy_ev": 4.863}
{"bond": "C-H", "radicals_formed": "[CH2]C(=C)C1C=CC2=CC=CC21 + [H]", "bond_dissociation_enthalpy_ev": 3.844}
{"bond": "C-H", "radicals_formed": "C=C(C)[C]1C=CC2=CC=CC12 + [H]", "bond_dissociation_enthalpy_ev": 3.170}
{"bond": "C-H", "radicals_formed": "C=C(C)C1[C]=CC2=CC=CC21 + [H]", "bond_dissociation_enthalpy_ev": 4.938}
{"bond": "C-H", "radicals_formed": "C=C(C)C1C=[C]C2=CC=CC21 + [H]", "bond_dissociation_enthalpy_ev": 4.964}
{"bond": "C-H", "radicals_formed": "C=C(C)C1C=CC2=[C]C=CC21 + [H]", "bond_dissociation_enthalpy_ev": 5.002}
{"bond": "C-H", "radicals_formed": "C=C(C)C1C=CC2=C[C]=CC21 + [H]", "bond_dissociation_enthalpy_ev": 4.973}
{"bond": "C-H", "radicals_formed": "C=C(C)C1C=CC2=CC=[C]C21 + [H]", "bond_dissociation_enthalpy_ev": 5.015}
{"bond": "C-H", "radicals_formed": "C=C(C)C1C=CC2=CC=C[C]21 + [H]", "bond_dissociation_enthalpy_ev": 3.180}